**Computed bond lengths and angles of CCCOCOCC#N (gas phase, atoms numbered as in the SMILES, hydrogens last)**

| bond | length (Å) |
| --- | --- |
| C1-C2 | 1.522 |
| C2-C3 | 1.510 |
| C3-O4 | 1.426 |
| O4-C5 | 1.388 |
| C5-O6 | 1.414 |
| O6-C7 | 1.407 |
| C7-C8 | 1.476 |
| C8#N9 | 1.156 |
| C1-H10 | 1.088 |
| C1-H11 | 1.088 |
| C1-H12 | 1.091 |
| C2-H13 | 1.091 |
| C2-H14 | 1.091 |
| C3-H15 | 1.094 |
| C3-H16 | 1.095 |
| C5-H17 | 1.091 |
| C5-H18 | 1.091 |
| C7-H19 | 1.091 |
| C7-H20 | 1.086 |

| angle | value (degrees) |
| --- | --- |
| C1-C2-C3 | 112.5 |
| C2-C3-O4 | 108.3 |
| C3-O4-C5 | 113.1 |
| O4-C5-O6 | 112.7 |
| C5-O6-C7 | 112.7 |
| O6-C7-C8 | 111.9 |
| C7-C8-N9 | 178.9 |